Computed isomers of C5H14O3Si (gas phase, 298.15 K, ±0.4 kcal/mol):

isomer: relative enthalpy (kcal/mol)
OCCCO[SiH2]CCO: 24.2
OCC[C@H](O)[C@@H](O)C[SiH3]: 47.7
CO[C@](O)(C[SiH3])CCO: 49.8
OCCCOCOC[SiH3]: 70.5
COC(C[SiH3])(OC)OC: 64.8
C[Si](C)(C)CC(O)(O)O: 0.0
COCCO[SiH2]COC: 49.8